Tautomers (calculated, gas phase, 298.15 K, ±1.7 to 4 kJ/mol):

{"tautomer_a": "O=C(C[N+](=O)[O-])c1cccc(F)c1", "tautomer_b": "[O-][N+](O)=C=C(O)c1cccc(F)c1", "delta_h_a_to_b_kj_per_mol": 195, "delta_g_a_to_b_kj_per_mol": 192}
{"tautomer_a": "O=C(C[N+](=O)[O-])c1cccc(F)c1", "tautomer_b": "O=C(C=[N+]([O-])O)c1cccc(F)c1", "delta_h_a_to_b_kj_per_mol": 10, "delta_g_a_to_b_kj_per_mol": 15}
{"tautomer_a": "O=C(C[N+](=O)[O-])c1cccc(F)c1", "tautomer_b": "O=[N+]([O-])C=C(O)c1cccc(F)c1", "delta_h_a_to_b_kj_per_mol": -4, "delta_g_a_to_b_kj_per_mol": 0}
{"tautomer_a": "CN1CCC(C(=O)Nc2cnc(NN)o2)CC1C=NO", "tautomer_b": "CN1CCC(=C(O)Nc2c[nH]c(=NN)o2)CC1C=NO", "delta_h_a_to_b_kj_per_mol": 126, "delta_g_a_to_b_kj_per_mol": 119}
{"tautomer_a": "CN1CCC(C(=O)Nc2cnc(NN)o2)CC1C=NO", "tautomer_b": "CN1CCC(C(O)=Nc2c[nH]c(=NN)o2)CC1C=NO", "delta_h_a_to_b_kj_per_mol": 63, "delta_g_a_to_b_kj_per_mol": 57}
{"tautomer_a": "CN1CCC(C(=O)Nc2cnc(NN)o2)CC1C=NO", "tautomer_b": "CN1CCC(C(O)=Nc2c[nH]c(=NN)o2)CC1CN=O", "delta_h_a_to_b_kj_per_mol": 128, "delta_g_a_to_b_kj_per_mol": 119}
{"tautomer_a": "CN1CCC(C(=O)Nc2cnc(NN)o2)CC1C=NO", "tautomer_b": "CN1CCC(C(=O)Nc2cnc(NN)o2)CC1CN=O", "delta_h_a_to_b_kj_per_mol": 74, "delta_g_a_to_b_kj_per_mol": 66}
{"tautomer_a": "CC(=O)OC1CCCC(S)O1", "tautomer_b": "C=C(O)OC1CCCC(S)O1", "delta_h_a_to_b_kj_per_mol": 108, "delta_g_a_to_b_kj_per_mol": 111}
{"tautomer_a": "O=C(CF)OC(F)(F)F", "tautomer_b": "OC(=CF)OC(F)(F)F", "delta_h_a_to_b_kj_per_mol": 100, "delta_g_a_to_b_kj_per_mol": 101}
{"tautomer_a": "CSN1CCC([N+](=O)[O-])CC1", "tautomer_b": "CSN1CCC(=[N+]([O-])O)CC1", "delta_h_a_to_b_kj_per_mol": 49, "delta_g_a_to_b_kj_per_mol": 49}
{"tautomer_a": "CC(=O)NCC(C)(C)C1CCCCC(CCO)C1", "tautomer_b": "C=C(O)NCC(C)(C)C1CCCCC(CCO)C1", "delta_h_a_to_b_kj_per_mol": 132, "delta_g_a_to_b_kj_per_mol": 134}
{"tautomer_a": "CC(=O)NCC(C)(C)C1CCCCC(CCO)C1", "tautomer_b": "CC(O)=NCC(C)(C)C1CCCCC(CCO)C1", "delta_h_a_to_b_kj_per_mol": 75, "delta_g_a_to_b_kj_per_mol": 69}